# Conformers, computed (gas phase, atoms numbered as in the SMILES, hydrogens last, ±0.4 kJ/mol)

## O[C@H](c1ccccc1)[C@@H]1CO1

conformer	shape	relative energy (kJ/mol)
1	H12-O1-C2-C3 163°; O1-C2-C3-C4 154°; O1-C2-C9-C10 33°; hydrogen bond O1-H···O11 2.18 Å	0.00
2	H12-O1-C2-C3 -48°; O1-C2-C3-C4 -41°; O1-C2-C9-C10 -91°	9.64
3	H12-O1-C2-C3 -49°; O1-C2-C3-C4 -48°; O1-C2-C9-C10 152°	9.91
4	H12-O1-C2-C3 47°; O1-C2-C3-C4 -147°; O1-C2-C9-C10 -85°	12.38

## O[C@H](c1ccccc1)c1ccco1

conformer	shape	relative energy (kJ/mol)
1	H14-O1-C2-C3 170°; O1-C2-C3-C4 -30°; O1-C2-C9-C10 116°	0.00
2	H14-O1-C2-C3 68°; O1-C2-C3-C4 -154°; O1-C2-C9-C10 -118°	2.44
3	H14-O1-C2-C3 -47°; O1-C2-C3-C4 130°; O1-C2-C9-C10 7°	3.90
4	H14-O1-C2-C3 43°; O1-C2-C3-C4 81°; O1-C2-C9-C10 3°	4.62